## Computed conformers (gas phase, atoms numbered as in the SMILES, hydrogens last, ±0.1 kcal/mol)

### C#Cc1cccc(CC2CCCC2)c1

| conformer | shape | relative energy (kcal/mol) |
| --- | --- | --- |
| 1 | C6-C7-C8-C9 79°; C7-C8-C9-C10 -178° | 0.00 |
| 2 | C6-C7-C8-C9 -101°; C7-C8-C9-C10 64° | 0.01 |
| 3 | C6-C7-C8-C9 75°; C7-C8-C9-C10 65° | 0.40 |
| 4 | C6-C7-C8-C9 -90°; C7-C8-C9-C10 -60° | 0.63 |
| 5 | C6-C7-C8-C9 93°; C7-C8-C9-C10 60° | 0.70 |

### C#Cc1cccc(CCCc2cc(Cl)cn2[C@@H](C)CN(C)C)c1

| conformer | shape | relative energy (kcal/mol) |
| --- | --- | --- |
| 1 | C6-C7-C8-C9 120°; C7-C8-C9-C10 -61°; C8-C9-C10-C11 -58°; C9-C10-C11-C12 107°; C15-N16-C17-C18 -58° | 0.00 |
| 2 | C6-C7-C8-C9 -64°; C7-C8-C9-C10 -63°; C8-C9-C10-C11 -59°; C9-C10-C11-C12 108°; C15-N16-C17-C18 -55° | 0.90 |
| 3 | C6-C7-C8-C9 82°; C7-C8-C9-C10 63°; C8-C9-C10-C11 -84°; C9-C10-C11-C12 -17°; C15-N16-C17-C18 -44° | 1.46 |
| 4 | C6-C7-C8-C9 87°; C7-C8-C9-C10 180°; C8-C9-C10-C11 177°; C9-C10-C11-C12 99°; C15-N16-C17-C18 -43° | 1.65 |
| 5 | C6-C7-C8-C9 90°; C7-C8-C9-C10 -178°; C8-C9-C10-C11 63°; C9-C10-C11-C12 83°; C15-N16-C17-C18 -49° | 1.96 |

### C#Cc1cccc(F)c1CNc1cccc2cncc(C#N)c12

| conformer | shape | relative energy (kcal/mol) |
| --- | --- | --- |
| 1 | C7-C9-C10-N11 -119°; C9-C10-N11-C12 67°; C10-N11-C12-C13 12° | 0.00 |
| 2 | C7-C9-C10-N11 57°; C9-C10-N11-C12 64°; C10-N11-C12-C13 15° | 1.68 |
| 3 | C7-C9-C10-N11 57°; C9-C10-N11-C12 63°; C10-N11-C12-C13 18° | 1.68 |
| 4 | C7-C9-C10-N11 102°; C9-C10-N11-C12 173°; C10-N11-C12-C13 14° | 2.29 |

### C#Cc1cccc(NC(=O)COC(F)(F)F)c1

| conformer | shape | relative energy (kcal/mol) |
| --- | --- | --- |
| 1 | C6-C7-N8-C9 0°; C7-N8-C9-O10 0°; N8-C9-C11-O12 0°; C9-C11-O12-C13 -180°; C11-O12-C13-F14 60°; hydrogen bond N8-H···O12 2.07 Å | 0.00 |
| 2 | C6-C7-N8-C9 -3°; C7-N8-C9-O10 0°; N8-C9-C11-O12 4°; C9-C11-O12-C13 -170°; C11-O12-C13-F14 -178°; hydrogen bond N8-H···O12 2.07 Å | 0.03 |
| 3 | C6-C7-N8-C9 180°; C7-N8-C9-O10 0°; N8-C9-C11-O12 1°; C9-C11-O12-C13 -179°; C11-O12-C13-F14 -180°; hydrogen bond N8-H···O12 2.07 Å | 0.26 |
| 4 | C6-C7-N8-C9 178°; C7-N8-C9-O10 0°; N8-C9-C11-O12 4°; C9-C11-O12-C13 -169°; C11-O12-C13-F14 62°; hydrogen bond N8-H···O12 2.08 Å | 0.29 |
| 5 | C6-C7-N8-C9 3°; C7-N8-C9-O10 1°; N8-C9-C11-O12 4°; C9-C11-O12-C13 108°; C11-O12-C13-F14 -176°; hydrogen bond N8-H···O12 2.14 Å | 0.47 |